# Isomers of C4H7F3OSi (computed, gas phase, 298.15 K, machine-learned potential, ±0.018 eV)

| isomer | ΔH relative to the lowest isomer listed (eV) |
| --- | --- |
| CC(=O)[SiH2]CC(F)(F)F | 0.000 |
| C=CCO[SiH2]C(F)(F)F | 0.027 |
| O=C(C[SiH3])CC(F)(F)F | 0.028 |
| O/C(=C\C(F)(F)F)C[SiH3] | 0.408 |
| FC(F)(F)O/C=C\C[SiH3] | 0.697 |